# Enthalpies of homolysis (calculated, gas phase, 298.15 K, ±0.03 eV)

## O=C(CC1CC1)Nc1cccc(O)c1

bond,radicals formed,enthalpy of homolysis (eV)
C-C,O=[C]Nc1cccc(O)c1 + [CH2]C1CC1,3.715
C-C,[CH2]C(=O)Nc1cccc(O)c1 + [CH]1CC1,4.141
C-N,O=[C]CC1CC1 + [NH]c1cccc(O)c1,3.680
C-N,[NH]C(=O)CC1CC1 + Oc1c[c]ccc1,4.855
C-O,O=C(CC1CC1)Nc1c[c]ccc1 + [OH],4.870
C-H,O=C([CH]C1CC1)Nc1cccc(O)c1 + [H],3.989
C-H,O=C(C[C]1CC1)Nc1cccc(O)c1 + [H],4.608
C-H,O=C(CC1[CH]C1)Nc1cccc(O)c1 + [H],4.734
N-H,O=C(CC1CC1)[N]c1cccc(O)c1 + [H],4.234
C-H,O=C(CC1CC1)Nc1[c]ccc(O)c1 + [H],4.949
C-H,O=C(CC1CC1)Nc1c[c]cc(O)c1 + [H],4.893
C-H,O=C(CC1CC1)Nc1cc[c]c(O)c1 + [H],4.980
O-H,[O]c1cccc(NC(=O)CC2CC2)c1 + [H],3.866
C-H,O=C(CC1CC1)Nc1[c]c(O)ccc1 + [H],4.925

## CCc1nc2ccc(Cc3ccccc3)cc2[nH]1

bond,radicals formed,enthalpy of homolysis (eV)
C-C,[CH3] + [CH2]c1nc2ccc(Cc3ccccc3)cc2[nH]1,3.384
C-C,[CH2]C + [c]1nc2ccc(Cc3ccccc3)cc2[nH]1,4.701
C-C,CCc1nc2cc[c]cc2[nH]1 + [CH2]c1ccccc1,3.939
C-C,[CH2]c1ccc2nc(CC)[nH]c2c1 + [c]1ccccc1,3.905
C-H,[CH2]Cc1nc2ccc(Cc3ccccc3)cc2[nH]1 + [H],4.396
C-H,C[CH]c1nc2ccc(Cc3ccccc3)cc2[nH]1 + [H],3.768
C-H,CCc1nc2[c]cc(Cc3ccccc3)cc2[nH]1 + [H],4.957
C-H,CCc1nc2c[c]c(Cc3ccccc3)cc2[nH]1 + [H],4.898
C-H,CCc1nc2ccc([CH]c3ccccc3)cc2[nH]1 + [H],3.585
C-H,CCc1nc2ccc(Cc3[c]cccc3)cc2[nH]1 + [H],4.878
C-H,CCc1nc2ccc(Cc3c[c]ccc3)cc2[nH]1 + [H],4.872
C-H,CCc1nc2ccc(Cc3cc[c]cc3)cc2[nH]1 + [H],4.892
C-H,CCc1nc2ccc(Cc3ccccc3)[c]c2[nH]1 + [H],4.915
N-H,CCC1=Nc2ccc(Cc3ccccc3)cc2[N]1 + [H],4.207